Calculated positions (Å) and forces (eV/Å, ±0.009), distorted molecules. Atoms in the order of the SMILES, hydrogens last

# C#CCBc1ccc(C)cc1

Energy above the relaxed shape: 0.380 eV

Positions:
C1 1.137 4.136 0.931
C2 0.137 3.496 1.146
C3 -1.013 2.632 1.408
B4 -0.364 1.227 1.744
C5 -0.182 0.109 0.702
C6 0.365 -1.123 1.091
C7 0.530 -2.162 0.185
C8 0.164 -2.004 -1.150
C9 0.308 -3.132 -2.129
C10 -0.366 -0.776 -1.557
C11 -0.541 0.255 -0.648
H12 2.000 4.724 0.739
H13 -1.666 2.621 0.536
H14 -1.575 3.029 2.253
H15 0.035 1.046 2.854
H16 0.661 -1.259 2.123
H17 0.952 -3.104 0.513
H18 1.032 -3.866 -1.781
H19 0.626 -2.768 -3.105
H20 -0.646 -3.642 -2.263
H21 -0.642 -0.637 -2.594
H22 -0.900 1.083 -0.954

Forces:
C1 0.009 0.006 0.001
C2 0.009 0.011 -0.008
C3 0.011 -0.019 -0.004
B4 0.001 -0.005 -0.020
C5 0.051 -0.102 0.050
C6 -0.009 0.015 0.010
C7 0.013 -0.014 0.034
C8 -0.010 -0.003 -0.052
C9 0.020 -0.003 0.007
C10 0.038 -0.078 0.082
C11 2.423 -5.575 2.003
H12 -0.008 -0.011 0.005
H13 -0.009 -0.002 -0.012
H14 -0.006 0.005 0.002
H15 -0.001 0.003 0.004
H16 0.009 -0.015 0.011
H17 -0.004 0.008 -0.005
H18 -0.004 0.005 -0.005
H19 0.000 0.001 0.008
H20 -0.010 -0.013 -0.008
H21 -0.002 0.008 0.003
H22 -2.522 5.779 -2.106

# NCCO/C=C\C1CC1

Energy above the relaxed shape: 0.166 eV

Positions:
N1 2.176 1.256 1.373
C2 2.625 -0.069 0.962
C3 1.692 -1.112 1.536
O4 0.361 -0.931 1.065
C5 0.179 -1.280 -0.241
C6 -0.796 -0.753 -0.982
C7 -1.734 0.279 -0.512
C8 -2.175 1.361 -1.469
C9 -3.141 0.293 -1.056
H10 2.728 1.972 0.922
H11 1.219 1.388 1.069
H12 2.672 -0.201 -0.126
H13 3.625 -0.246 1.358
H14 2.041 -2.118 1.287
H15 1.634 -1.008 2.617
H16 0.918 -2.117 -0.664
H17 -0.911 -1.125 -1.992
H18 -1.619 0.568 0.521
H19 -2.315 2.354 -1.072
H20 -1.778 1.322 -2.472
H21 -3.938 0.559 -0.379
H22 -3.393 -0.466 -1.782

Forces:
N1 -0.001 0.003 -0.015
C2 -0.035 -0.009 0.003
C3 0.054 0.026 0.025
O4 0.049 -0.122 -0.132
C5 1.565 -1.739 -0.819
C6 0.065 -0.092 -0.062
C7 -0.012 0.010 -0.008
C8 -0.011 0.024 0.021
C9 0.006 -0.004 0.012
H10 -0.010 -0.007 0.014
H11 0.013 0.004 -0.001
H12 0.000 0.001 -0.008
H13 0.014 0.000 0.012
H14 -0.022 0.004 -0.010
H15 -0.002 0.003 -0.003
H16 -1.696 1.908 0.970
H17 0.005 0.004 0.010
H18 0.002 0.010 0.017
H19 0.004 -0.005 -0.005
H20 0.009 -0.009 -0.018
H21 0.003 -0.001 -0.004
H22 -0.001 -0.007 -0.001

# CC#CC1=CCC[C@H]1C#CC

Energy above the relaxed shape: 7.922 eV

Positions:
C1 2.323 -3.079 -1.121
C2 1.844 -1.814 -0.579
C3 1.525 -0.685 -0.134
C4 1.015 0.548 0.244
C5 1.703 1.798 0.268
C6 0.884 2.813 0.787
C7 -0.585 2.230 0.888
C8 -0.415 0.872 0.915
C9 -1.521 0.012 0.198
C10 -2.232 -0.586 -0.214
C11 -3.303 -1.263 -0.754
H12 2.623 -3.059 -1.933
H13 1.589 -3.689 -0.921
H14 3.041 -3.560 -0.117
H15 2.682 1.792 -0.124
H16 0.946 3.701 0.205
H17 1.175 3.174 1.870
H18 -1.106 2.578 -0.125
H19 -1.000 2.606 1.661
H20 -0.318 0.299 1.990
H21 -3.365 -0.954 -1.895
H22 -4.268 -1.215 -0.447
H23 -3.150 -2.401 -0.904

Forces:
C1 -0.708 1.531 17.231
C2 -0.503 3.844 0.923
C3 0.782 -3.976 -1.720
C4 -0.088 4.517 1.250
C5 -1.128 -6.058 -0.878
C6 -1.286 2.635 3.348
C7 2.831 3.923 -7.335
C8 0.328 -10.297 -0.048
C9 25.670 21.027 15.093
C10 -22.205 -17.830 -11.768
C11 0.513 -3.829 -6.321
H12 5.598 0.077 -13.347
H13 -4.136 -3.627 -0.015
H14 -1.055 1.424 -3.440
H15 0.990 0.650 -0.133
H16 -0.231 0.946 -0.473
H17 -0.150 -0.743 -1.743
H18 0.755 -0.769 2.232
H19 -3.287 2.671 4.974
H20 -0.339 1.827 -2.120
H21 -0.021 -0.436 1.998
H22 -2.498 0.870 1.731
H23 0.167 1.622 0.561

# C=C/C=C\CO[C@H](C=C)SC

Energy above the relaxed shape: 0.283 eV

Positions:
C1 3.141 1.681 3.273
C2 2.124 1.338 2.473
C3 2.071 1.711 1.068
C4 1.082 1.444 0.204
C5 -0.191 0.735 0.511
O6 -0.292 -0.385 -0.363
C7 -1.484 -1.047 -0.357
C8 -1.406 -2.403 -0.895
C9 -0.331 -2.842 -1.546
S10 -2.916 -0.118 -0.961
C11 -2.370 -0.046 -2.675
H12 3.969 2.267 2.902
H13 3.164 1.385 4.312
H14 1.310 0.753 2.882
H15 2.930 2.263 0.701
H16 1.187 1.774 -0.823
H17 -1.043 1.399 0.339
H18 -0.234 0.391 1.547
H19 -1.799 -1.171 0.801
H20 -2.297 -3.012 -0.815
H21 0.556 -2.233 -1.627
H22 -0.326 -3.822 -1.997
H23 -3.066 0.607 -3.195
H24 -1.369 0.375 -2.730
H25 -2.383 -1.032 -3.134

Forces:
C1 -0.040 -0.031 0.035
C2 0.022 0.018 -0.026
C3 0.027 0.003 0.052
C4 -0.024 -0.031 -0.075
C5 -0.161 -0.051 -0.055
O6 1.111 0.382 -0.798
C7 -1.738 0.055 4.560
C8 0.386 -0.442 -0.988
C9 0.032 -0.257 -0.066
S10 0.217 -0.009 -0.439
C11 -0.260 0.174 -0.188
H12 0.028 0.018 -0.016
H13 0.002 0.008 -0.019
H14 -0.009 -0.006 0.008
H15 -0.010 -0.003 0.002
H16 -0.007 -0.012 0.028
H17 -0.003 -0.007 0.003
H18 -0.037 -0.058 0.008
H19 0.390 0.138 -2.048
H20 -0.005 0.122 0.062
H21 -0.019 0.026 -0.052
H22 0.068 -0.060 0.072
H23 0.036 0.005 -0.092
H24 -0.002 0.012 0.014
H25 -0.006 0.007 0.022

# C=CC[C@H]1O[C@@H]1C(C)=O

Energy above the relaxed shape: 0.316 eV

Positions:
C1 3.089 -1.206 1.185
C2 2.075 -1.413 0.395
C3 0.651 -1.235 0.756
C4 -0.052 -0.099 0.060
O5 -0.441 -0.328 -1.267
C6 -1.464 -0.177 -0.280
C7 -2.296 1.065 -0.377
C8 -1.778 2.197 -1.243
O9 -3.335 1.116 0.274
H10 4.168 -1.320 0.835
H11 2.991 -1.044 2.251
H12 2.247 -1.557 -0.697
H13 0.612 -1.062 1.883
H14 0.128 -2.143 0.532
H15 0.407 0.903 0.263
H16 -2.015 -1.047 -0.065
H17 -2.371 3.063 -1.080
H18 -0.701 2.429 -1.074
H19 -1.882 1.921 -2.316

Forces:
C1 3.259 -0.407 0.828
C2 -0.851 0.572 -2.757
C3 -0.143 0.324 2.059
C4 1.339 0.802 0.832
O5 0.037 -0.017 -0.605
C6 -0.008 1.067 -0.539
C7 -0.491 0.178 0.719
C8 0.639 -0.675 -0.647
O9 0.973 0.122 -0.823
H10 -1.677 0.219 0.361
H11 -0.210 0.158 -0.002
H12 -0.004 -0.110 0.930
H13 -0.211 -0.201 -1.303
H14 -0.518 -0.555 -0.047
H15 -0.510 -0.831 -0.295
H16 -0.539 -1.011 0.368
H17 -0.450 0.693 0.267
H18 -0.792 -0.329 -0.046
H19 0.159 0.003 0.699

# C#C/C=C/N(C)CC#C

Energy above the relaxed shape: 7.026 eV

Positions:
C1 3.617 1.523 1.175
C2 2.575 1.442 0.850
C3 1.080 1.187 0.213
C4 0.382 0.384 0.809
N5 -0.951 0.245 0.340
C6 -1.378 0.827 -0.946
C7 -1.600 -1.162 0.525
C8 -0.814 -2.025 -0.651
C9 -0.541 -2.847 -1.374
H10 4.529 1.592 1.606
H11 0.923 1.928 -0.562
H12 0.817 -0.340 1.543
H13 -1.276 1.815 -0.758
H14 -0.976 0.591 -1.685
H15 -2.427 0.738 -0.686
H16 -2.522 -1.101 0.573
H17 -1.041 -1.452 1.347
H18 -0.467 -3.460 -2.485

Forces:
C1 12.682 1.087 4.262
C2 -18.187 -2.092 -6.765
C3 10.774 7.560 -1.617
C4 -6.066 -6.543 2.199
N5 -1.121 -2.519 1.293
C6 -6.567 2.486 13.990
C7 13.805 1.254 -4.187
C8 -5.947 8.026 9.314
C9 2.730 -9.225 -11.531
H10 2.143 0.212 0.751
H11 -0.573 -0.532 0.088
H12 -0.980 0.907 -0.446
H13 0.649 3.474 -0.094
H14 5.794 -4.538 -11.675
H15 -0.583 -0.409 -1.906
H16 -8.597 0.012 -0.047
H17 -0.067 -1.125 2.108
H18 0.109 1.965 4.262

# FC(F)c1ccnc(-c2cccs2)n1

Energy above the relaxed shape: 1.571 eV

Positions:
F1 1.683 -3.695 -1.273
C2 1.801 -2.363 -1.638
F3 3.146 -2.214 -1.860
C4 1.405 -1.552 -0.350
C5 1.970 -1.635 0.844
C6 1.431 -0.797 1.852
N7 0.558 0.078 1.583
C8 0.012 0.206 0.268
C9 -1.057 1.076 0.005
C10 -1.634 1.911 0.954
C11 -2.683 2.757 0.272
C12 -2.830 2.411 -0.979
S13 -1.788 1.206 -1.506
N14 0.397 -0.626 -0.685
H15 1.261 -2.183 -2.457
H16 2.787 -2.288 1.063
H17 1.935 -0.744 2.739
H18 -1.346 2.052 1.875
H19 -3.257 3.492 0.810
H20 -3.585 2.815 -1.664

Forces:
F1 -0.305 0.422 -0.586
C2 3.098 -1.502 6.107
F3 -0.650 0.345 -0.337
C4 -2.041 1.303 -4.608
C5 0.435 -0.449 1.610
C6 1.230 -0.953 -3.073
N7 -3.306 3.136 -1.250
C8 2.548 -3.585 1.895
C9 -1.015 1.759 2.103
C10 -2.778 0.951 -6.845
C11 1.981 -0.948 4.441
C12 -1.609 0.328 -2.974
S13 0.323 -0.753 -1.325
N14 1.197 -0.763 0.501
H15 -2.058 0.907 -3.122
H16 0.223 -0.367 -0.026
H17 0.710 -0.069 2.606
H18 1.571 0.405 4.738
H19 -0.085 0.069 -0.088
H20 0.532 -0.237 0.232

# O=C(O)[C@H](Cc1ccncc1)C1CCC1

Energy above the relaxed shape: 2.392 eV

Positions:
O1 0.363 -1.874 1.757
C2 0.039 -0.675 1.639
O3 -0.611 -0.094 2.554
C4 0.385 0.149 0.395
C5 0.069 -0.635 -0.890
C6 -1.289 -1.155 -1.162
C7 -2.246 -0.264 -1.631
C8 -3.512 -0.796 -1.851
N9 -3.957 -1.997 -1.370
C10 -2.982 -2.700 -0.849
C11 -1.764 -2.391 -0.605
C12 1.645 0.658 0.544
C13 2.205 1.731 -0.569
C14 2.954 2.376 0.602
C15 2.054 1.694 1.597
H16 -0.674 -0.582 3.358
H17 -0.413 1.045 0.415
H18 0.866 -1.468 -0.774
H19 0.437 -0.070 -1.683
H20 -2.011 0.721 -2.057
H21 -4.292 -0.076 -2.188
H22 -3.437 -3.758 -0.526
H23 -1.015 -3.056 -0.251
H24 2.433 -0.140 0.474
H25 1.372 2.350 -0.922
H26 2.760 1.354 -1.419
H27 2.958 3.507 0.590
H28 3.990 2.039 0.636
H29 1.209 2.227 1.864
H30 2.538 1.383 2.539

Forces:
O1 -0.158 2.107 -0.458
C2 1.896 -4.852 -2.034
O3 -1.686 3.622 1.272
C4 -8.316 0.355 0.666
C5 3.121 -2.587 1.576
C6 -0.578 0.507 2.355
C7 0.182 -0.807 -1.496
C8 -2.219 0.800 1.269
N9 0.351 2.899 -2.048
C10 -6.562 -6.135 1.265
C11 6.078 2.929 -1.250
C12 7.015 1.601 -2.052
C13 -1.158 -0.709 0.957
C14 0.473 2.106 -0.805
C15 1.323 -1.382 0.811
H16 0.033 -1.096 0.678
H17 1.547 -1.521 0.078
H18 -1.455 0.640 -0.556
H19 0.383 1.201 -1.500
H20 0.038 -0.477 0.444
H21 0.473 -0.917 -0.111
H22 1.490 2.109 -0.427
H23 0.136 -0.503 0.584
H24 -0.700 0.322 0.407
H25 0.126 -0.033 0.069
H26 0.091 -0.125 0.003
H27 0.084 -1.216 0.154
H28 -0.113 -0.062 0.172
H29 -1.625 1.483 0.415
H30 -0.269 -0.258 -0.440